Calculated enthalpies of isomers of C15H15BO2 (isolated molecules, 298.15 K, ±0.012 eV)

isomer: enthalpy above the lowest of these (eV)
Cc1ccc(-c2cccc(/C=C\B(O)O)c2)cc1: 0.092
Cc1ccc(-c2cccc(/C=C/B(O)O)c2)cc1: 0.000